Relaxed molecules, calculated positions (nm). Atoms in the order of the SMILES, hydrogens last

ClC[C@@H]1CN1c1ccncc1

Positions:
Cl1 0.3083 -0.0897 0.0543
C2 0.1467 -0.1199 0.1248
C3 0.0883 0.0052 0.1827
C4 -0.0578 0.0070 0.2111
N5 -0.0025 0.0899 0.1056
C6 -0.0341 0.0618 -0.0282
C7 -0.1638 0.0294 -0.0669
C8 -0.1907 0.0113 -0.2020
N9 -0.0995 0.0219 -0.2988
C10 0.0245 0.0536 -0.2598
C11 0.0622 0.0751 -0.1282
H12 0.1612 -0.1944 0.2025
H13 0.0839 -0.1606 0.0460
H14 0.1547 0.0606 0.2477
H15 -0.1142 -0.0805 0.1808
H16 -0.0956 0.0595 0.2976
H17 -0.2428 0.0198 0.0062
H18 -0.2911 -0.0136 -0.2337
H19 0.0982 0.0624 -0.3387
H20 0.1640 0.1010 -0.1035

C/N=C\[S@@](C)=O

Positions:
C1 -0.1426 0.1138 0.0777
N2 -0.0832 0.0020 0.1489
C3 -0.0226 -0.0878 0.0846
S4 -0.0018 -0.1054 -0.0960
C5 0.1436 0.0008 -0.1034
O6 0.0447 -0.2448 -0.1136
H7 -0.1516 0.0984 -0.0302
H8 -0.0818 0.2023 0.0961
H9 -0.2410 0.1329 0.1194
H10 0.0224 -0.1736 0.1346
H11 0.2195 -0.0392 -0.0365
H12 0.1788 -0.0017 -0.2062
H13 0.1157 0.1022 -0.0752

N2=C3 Z: C1 and S4 on the same side

CC#CC[C@@H](Br)[C@@H]1CO1

Positions:
C1 0.3369 -0.0368 -0.0990
C2 0.2175 -0.0490 -0.0159
C3 0.1193 -0.0585 0.0534
C4 -0.0012 -0.0678 0.1355
C5 -0.1059 0.0377 0.1018
Br6 -0.0380 0.2171 0.1381
C7 -0.1497 0.0327 -0.0412
C8 -0.2876 0.0628 -0.0773
O9 -0.2420 -0.0731 -0.0691
H10 0.4093 0.0300 -0.0527
H11 0.3116 0.0032 -0.1970
H12 0.3841 -0.1339 -0.1132
H13 -0.0487 -0.1650 0.1202
H14 0.0249 -0.0601 0.2411
H15 -0.1922 0.0259 0.1668
H16 -0.0713 0.0455 -0.1149
H17 -0.3570 0.0924 0.0004
H18 -0.3101 0.0970 -0.1773

C5 [C@@H]: H15, Br6, C7 clockwise seen from C4